## Tautomers (computed, isolated molecules, 298.15 K, ±1.7 kJ/mol)

{"tautomer_a": "O=C(F)CF", "tautomer_b": "OC(F)=CF", "delta_h_a_to_b_kj_per_mol": 101, "delta_g_a_to_b_kj_per_mol": 102}
{"tautomer_a": "O=C(O)C(=O)CC1CO1", "tautomer_b": "O=C(O)C(O)=CC1CO1", "delta_h_a_to_b_kj_per_mol": 8, "delta_g_a_to_b_kj_per_mol": 9}
{"tautomer_a": "O=C(O)C(=O)CCCO", "tautomer_b": "O=C(O)C(O)=CCCO", "delta_h_a_to_b_kj_per_mol": 18, "delta_g_a_to_b_kj_per_mol": 20}